One bond to hydrogen stretched or pressed: computed positions (Å) and forces (eV/Å, ±0.009); atoms in the order of the SMILES, hydrogens last

molecule,bond,relaxed length (Å),length (Å),"force on H, away from its neighbour (eV/Å)",energy above the relaxed shape (eV)
OC/C(O)=C\c1ccccc1,C5–H16,1.083,0.953,6.654,0.382
C=C[C@@H](OC/C=C/O)P(C)C,C11–H25,1.090,1.416,-4.495,0.994

**OC/C(O)=C\c1ccccc1**

atom x y z Fx Fy Fz
O1 -0.691 1.092 3.356 -0.004 0.004 0.006
C2 -0.919 0.439 2.107 -0.001 -0.017 0.032
C3 0.070 -0.678 1.922 -0.112 0.114 -0.041
O4 0.375 -1.333 3.078 0.017 -0.005 -0.041
C5 0.654 -1.056 0.777 -4.415 4.633 -0.311
C6 0.395 -0.491 -0.552 -0.056 0.074 -0.034
C7 1.466 -0.330 -1.442 -0.032 -0.020 0.047
C8 1.271 0.205 -2.707 -0.001 0.002 -0.021
C9 -0.004 0.586 -3.118 -0.005 -0.012 0.023
C10 -1.080 0.410 -2.257 0.024 -0.010 0.017
C11 -0.883 -0.131 -0.990 0.003 0.019 -0.046
H12 0.088 1.644 3.263 0.004 0.002 0.001
H13 -1.933 0.044 2.174 0.000 -0.005 0.000
H14 -0.874 1.138 1.274 0.006 0.007 -0.011
H15 0.068 -0.773 3.801 -0.003 0.008 0.001
H16 1.308 -1.746 0.838 4.581 -4.811 0.388
H17 2.459 -0.622 -1.127 0.007 0.005 -0.004
H18 2.113 0.325 -3.374 -0.005 0.003 0.001
H19 -0.157 1.001 -4.104 0.000 0.007 -0.012
H20 -2.078 0.678 -2.575 -0.006 0.004 -0.002
H21 -1.737 -0.309 -0.351 -0.001 -0.002 0.007

**C=C[C@@H](OC/C=C/O)P(C)C**

atom x y z Fx Fy Fz
C1 -1.164 -2.535 0.934 -0.009 -0.031 0.012
C2 -0.398 -1.566 1.432 0.013 -0.004 0.026
C3 -0.101 -0.274 0.731 -0.053 -0.018 -0.043
O4 -0.501 -0.284 -0.626 -0.007 -0.009 0.011
C5 0.461 -0.898 -1.487 0.004 0.011 -0.034
C6 1.649 -0.026 -1.720 -0.019 0.018 -0.007
C7 2.871 -0.376 -1.320 0.031 -0.042 0.029
O8 4.014 0.339 -1.483 -0.016 0.032 -0.021
P9 -0.907 1.130 1.654 -0.092 0.243 0.101
C10 -0.424 2.503 0.537 0.008 -0.008 0.010
C11 -2.642 0.885 1.113 -1.907 2.900 1.175
H12 -1.358 -3.436 1.499 0.002 0.018 -0.010
H13 -1.611 -2.440 -0.045 -0.002 -0.001 -0.013
H14 0.034 -1.667 2.421 -0.002 0.001 -0.010
H15 0.976 -0.068 0.802 -0.010 0.017 0.008
H16 -0.077 -1.080 -2.417 0.002 0.000 0.011
H17 0.773 -1.863 -1.077 -0.001 -0.013 0.005
H18 1.487 0.925 -2.215 -0.005 0.007 -0.007
H19 3.064 -1.313 -0.814 0.001 0.014 -0.008
H20 3.807 1.156 -1.944 0.008 -0.028 0.017
H21 -0.920 3.417 0.863 -0.004 -0.018 -0.001
H22 0.653 2.662 0.602 0.002 -0.003 0.000
H23 -0.696 2.289 -0.496 -0.001 0.004 0.007
H24 -3.042 -0.017 1.570 -0.198 0.179 0.117
H25 -3.414 1.986 1.557 2.432 -3.503 -1.421
H26 -2.715 0.804 0.029 -0.175 0.236 0.050